Isomers, calculated (gas phase, 298.15 K, from a machine-learned potential, ±1 kJ/mol)

**C5H11OP**

isomer: relative enthalpy (kJ/mol)
- C=C(O)CP(C)C: 0.0
- CP(C)C/C=C\O: 9.7
- C=C(C)C[P@H]OC: 30.7
- C=CCC[P@H]OC: 47.3
- C=C(C)[P@H]CCO: 53.7
- C[C@H]1O[C@@H]1P(C)C: 64.9

**C8H14N4S**

- C[C@]1(N[C@@H](CN)c2cc[nH]n2)CS1: 0.0
- C[C@]1(N[C@H](CN)c2cc[nH]n2)CS1: 3.5

**C8H10ClF2N**

- C#C[C@H]1CNC[C@@](Cl)(C(F)F)C1: 0.0
- C#C[C@H]1CNC[C@](Cl)(C(F)F)C1: 9.8